**Calculated proton affinities (gas phase, 298.15 K, ±1.8 kJ/mol)**

CC(F)B(O)O:

ion formed,atom,proton affinity (kJ/mol)
CC(F)B(O)[OH2+],O,744

CC(F)C(N)=O:

ion formed,atom,proton affinity (kJ/mol)
CC(F)C(N)=[OH+],O,845

CC(F)C1CO1:

ion formed,atom,proton affinity (kJ/mol)
CC(F)C1C[OH+]1,O,795

CC(F)CC#N:

ion formed,atom,proton affinity (kJ/mol)
CC(F)CC#[NH+],N,785

CC(F)CCCO:

ion formed,atom,proton affinity (kJ/mol)
CC(F)CCC[OH2+],O,845